Reaction enthalpies from bond strengths, calculated (gas phase, 298.15 K, bond dissociation enthalpies in kJ/mol, machine-learned potential, ±2 kJ/mol)

FC(F)N1C=CCC1 + O (water) → ON1C=CCC1 + FCF; broken N-C in FC(F)N1C=CCC1 321, O-H in O (water) 496; formed N-O in ON1C=CCC1 190, C-H in FCF 425; ΔH 817 - 615 = 202 kJ/mol

N#CCN1C=CCC1 + O (water) → OCN1C=CCC1 + C#N (hydrogen cyanide); broken C-C in N#CCN1C=CCC1 459, O-H in O (water) 496; formed C-O in OCN1C=CCC1 370, C-H in C#N (hydrogen cyanide) 528; ΔH 955 - 898 = 57 kJ/mol